Heats of reaction, computed (gas phase, 298.15 K, ±0.6 kcal/mol)

reaction: ΔH (kcal/mol)
O=C1CC(S)N1 + chlorine (ClCl) -> O=C1NC(S)C1Cl + hydrogen chloride (Cl): -25.9
O=C1CC(S)N1 + chlorine (ClCl) -> O=C1CC(S)(Cl)N1 + hydrogen chloride (Cl): -28.5
C=CC(c1ccc(N)cc1)S(C)=O + hydrogen bromide (Br) -> CC(Br)C(c1ccc(N)cc1)S(C)=O: -18.9
C=CC(c1ccc(N)cc1)S(C)=O + chlorine (ClCl) -> C=CC(c1ccc(N)cc1Cl)S(C)=O + hydrogen chloride (Cl): -29.5
C=CC(c1ccc(N)cc1)S(C)=O + hydrogen bromide (Br) -> CS(=O)C(CCBr)c1ccc(N)cc1: -18.9
C=CC(c1ccc(N)cc1)S(C)=O + water (O) -> CS(=O)C(CCO)c1ccc(N)cc1: -11.7
C=CC(NC=CC)c1ccc(Cl)cc1 + 1,3-butadiene (C=CC=C) -> C=CC(NC1CC=CCC1C)c1ccc(Cl)cc1: -36.3
C=CC(NC=CC)c1ccc(Cl)cc1 + hydrogen bromide (Br) -> CC=CNC(c1ccc(Cl)cc1)C(C)Br: -19.8
C=CC(NC=CC)c1ccc(Cl)cc1 + nitric acid (O[N+](=O)[O-]) -> C=CC(NC=CC)c1ccc(Cl)cc1[N+](=O)[O-] + water (O): -26.2
C=CC(NC=CC)c1ccc(Cl)cc1 + nitric acid (O[N+](=O)[O-]) -> C=CC(NC=CC)c1ccc(Cl)c([N+](=O)[O-])c1 + water (O): -22.8
CS(=O)(=O)CC=CCF + hydrogen chloride (Cl) -> CS(=O)(=O)CC(Cl)CCF: -14.4
CS(=O)(=O)CC=CCF + hydrogen bromide (Br) -> CS(=O)(=O)CC(Br)CCF: -16.0
CS(=O)(=O)CC=CCF + water (O) -> CS(=O)(=O)CC(O)CCF: -13.6
CS(=O)(=O)CC=CCF + chlorine (ClCl) -> O=S(=O)(CCl)CC=CCF + hydrogen chloride (Cl): -23.4
CC(C)(N)CN + methane (C) -> ethane (CC) + CC(N)CN: 5.7
CC(C)(N)CN + chlorine (ClCl) -> CC(C)(N)C(N)Cl + hydrogen chloride (Cl): -35.4
CC(C)(N)CN + chlorine (ClCl) -> CC(N)(CN)CCl + hydrogen chloride (Cl): -29.5
COc1nc(SC)cs1 + nitric acid (O[N+](=O)[O-]) -> COc1nc(SC)c([N+](=O)[O-])s1 + water (O): -27.6
COc1nc(SC)cs1 + chlorine (ClCl) -> COc1nc(SC)c(Cl)s1 + hydrogen chloride (Cl): -24.4
COc1nc(SC)cs1 + chlorine (ClCl) -> CSc1csc(OCCl)n1 + hydrogen chloride (Cl): -28.5
COc1nc(SC)cs1 + chlorine (ClCl) -> COc1nc(SCCl)cs1 + hydrogen chloride (Cl): -27.4